# Bond dissociation enthalpy by substituent, calculated (gas phase, 298.15 K, from a machine-learned potential, ±0.03 eV)

substituent,molecule,product,bond dissociation enthalpy (eV)
H,CSSCOc1ccccc1,CS[S] + [CH2]Oc1ccccc1,2.477
silyl,[SiH3]CSSCOc1ccccc1,[SiH3]CS[S] + [CH2]Oc1ccccc1,2.500
hydroxymethyl,OCCSSCOc1ccccc1,OCCS[S] + [CH2]Oc1ccccc1,2.512
methylthio,CSCSSCOc1ccccc1,CSCS[S] + [CH2]Oc1ccccc1,2.517
phenoxy,c1ccc(OCSSCOc2ccccc2)cc1,[CH2]Oc1ccccc1 + [S]SCOc1ccccc1,2.548
2-thienyl,c1ccc(OCSSCc2cccs2)cc1,[CH2]Oc1ccccc1 + [S]SCc1cccs1,2.582
4-chlorophenyl,Clc1ccc(CSSCOc2ccccc2)cc1,[S]SCc1ccc(Cl)cc1 + [CH2]Oc1ccccc1,2.599

substituent,molecule,product,bond dissociation enthalpy (eV)
methylthio,CSc1ccc(-c2cccs2)cc1,CSc1[c]cc(-c2cccs2)cc1 + [H],4.865
H,c1ccc(-c2cccs2)cc1,[c]1cccc(-c2cccs2)c1 + [H],4.871
methoxy,COc1ccc(-c2cccs2)cc1,COc1[c]cc(-c2cccs2)cc1 + [H],4.882
propargyl,C#CCc1ccc(-c2cccs2)cc1,C#CCc1[c]cc(-c2cccs2)cc1 + [H],4.900
hydroxy,Oc1ccc(-c2cccs2)cc1,Oc1[c]cc(-c2cccs2)cc1 + [H],4.913
chloro,Clc1ccc(-c2cccs2)cc1,Clc1[c]cc(-c2cccs2)cc1 + [H],4.949
trifluoromethyl,FC(F)(F)c1ccc(-c2cccs2)cc1,FC(F)(F)c1[c]cc(-c2cccs2)cc1 + [H],4.955